**Bond dissociation enthalpy by substituent (computed, gas phase, 298.15 K, ±0.4 kcal/mol)**

substituent: molecule, product, bond dissociation enthalpy (kcal/mol)
- tert-butyl: CC(C)(C)c1ccncn1, CC(C)(C)c1ccn[c]n1 + [H], 107.4
- dimethylamino: CN(C)c1ccncn1, CN(C)c1ccn[c]n1 + [H], 107.7
- amino: Nc1ccncn1, Nc1ccn[c]n1 + [H], 108.3
- cyclopropyl: c1cc(C2CC2)ncn1, [c]1nccc(C2CC2)n1 + [H], 108.3
- isopropyl: CC(C)c1ccncn1, CC(C)c1ccn[c]n1 + [H], 108.4
- ethyl: CCc1ccncn1, CCc1ccn[c]n1 + [H], 108.5
- methylthio: CSc1ccncn1, CSc1ccn[c]n1 + [H], 108.5
- phenyl: c1ccc(-c2ccncn2)cc1, [c]1nccc(-c2ccccc2)n1 + [H], 108.5
- benzyl: c1ccc(Cc2ccncn2)cc1, [c]1nccc(Cc2ccccc2)n1 + [H], 108.5
- vinyl: C=Cc1ccncn1, C=Cc1ccn[c]n1 + [H], 108.5
- aminomethyl: NCc1ccncn1, NCc1ccn[c]n1 + [H], 108.5
- methoxy: COc1ccncn1, COc1ccn[c]n1 + [H], 108.5
- H: pyrimidine (c1cncnc1), [c]1ncccn1 + [H], 108.9
- acetamido: CC(=O)Nc1ccncn1, CC(=O)Nc1ccn[c]n1 + [H], 108.9
- mercapto: Sc1ccncn1, Sc1ccn[c]n1 + [H], 108.9
- ethynyl: C#Cc1ccncn1, C#Cc1ccn[c]n1 + [H], 109.0
- hydroxy: Oc1ccncn1, Oc1ccn[c]n1 + [H], 109.1
- acetyl: CC(=O)c1ccncn1, CC(=O)c1ccn[c]n1 + [H], 109.2
- methoxycarbonyl: COC(=O)c1ccncn1, COC(=O)c1ccn[c]n1 + [H], 109.2
- hydroxymethyl: OCc1ccncn1, OCc1ccn[c]n1 + [H], 109.2
- acetoxy: CC(=O)Oc1ccncn1, CC(=O)Oc1ccn[c]n1 + [H], 109.3
- carbamoyl: NC(=O)c1ccncn1, NC(=O)c1ccn[c]n1 + [H], 109.3
- formyl: O=Cc1ccncn1, O=Cc1ccn[c]n1 + [H], 109.5
- chloro: Clc1ccncn1, Clc1ccn[c]n1 + [H], 109.5
- bromo: Brc1ccncn1, Brc1ccn[c]n1 + [H], 109.5
- fluoro: Fc1ccncn1, Fc1ccn[c]n1 + [H], 109.7
- methylsulfonyl: CS(=O)(=O)c1ccncn1, CS(=O)(=O)c1ccn[c]n1 + [H], 109.8
- trifluoromethyl: FC(F)(F)c1ccncn1, FC(F)(F)c1ccn[c]n1 + [H], 109.8
- cyano: N#Cc1ccncn1, N#Cc1ccn[c]n1 + [H], 109.9
- carboxy: O=C(O)c1ccncn1, O=C(O)c1ccn[c]n1 + [H], 110.0
- nitro: O=[N+]([O-])c1ccncn1, O=[N+]([O-])c1ccn[c]n1 + [H], 110.5